A relaxed molecule, computed positions (Å). Atoms in the order of the SMILES, hydrogens last

**CO/C=[O+]\[O-]**

atom x y z
C1 -0.124 -1.187 0.091
O2 -0.797 0.064 0.433
C3 -0.362 1.247 0.166
O4 0.684 1.625 -0.404
O5 1.588 0.625 -0.850
H6 0.006 -1.251 -0.979
H7 0.834 -1.232 0.588
H8 -0.812 -1.938 0.464
H9 -1.017 2.045 0.492

Double bond: C3=O4

Angles: C1–O2–C3 126°, O2–C3–O4 131°, C3–O4–O5 118°

C3=O4 Z: O2 and O5 on the same side